# Bonds broken and formed (computed, gas phase, 298.15 K, bond dissociation enthalpies in kcal/mol, machine-learned potential, ±0.5 kcal/mol)

CC(CCN)P(C)(C)=O + C → CCCN + CCP(C)(C)=O: ΔH 4.7 kcal/mol
  broken: C-C in CC(CCN)P(C)(C)=O 87.8, C-H in C 104.7
  formed: C-C in CCCN 89.7, C-H in CCP(C)(C)=O 98.1

CC(CCN)S(C)(=O)=O + BrBr → NBr + CC(CCBr)S(C)(=O)=O: ΔH 8.8 kcal/mol
  broken: N-C in CC(CCN)S(C)(=O)=O 86.6, Br-Br in BrBr 46.0
  formed: N-Br in NBr 52.1, C-Br in CC(CCBr)S(C)(=O)=O 71.7

CC(CCN)c1ccccc1 + Cl → CC(Cl)c1ccccc1 + CCN: ΔH 5.9 kcal/mol
  broken: C-C in CC(CCN)c1ccccc1 77.0, Cl-H in Cl 103.0
  formed: C-Cl in CC(Cl)c1ccccc1 72.4, C-H in CCN 101.7

CC(CCO)C1CC1 + O → OCCC(CO)C1CC1 + [H][H]: ΔH 20.7 kcal/mol
  broken: C-H in CC(CCO)C1CC1 101.6, O-H in O 118.6
  formed: C-O in OCCC(CO)C1CC1 95.4, H-H in [H][H] 104.1